**Conformers of C=CC/C=C/CCC#N, computed (gas phase, atoms numbered as in the SMILES, hydrogens last, machine-learned potential, ±0.1 kcal/mol)**

| conformer | shape | relative energy (kcal/mol) |
| --- | --- | --- |
| 1 | C1-C2-C3-C4 10°; C2-C3-C4-C5 -116°; C4-C5-C6-C7 -109°; C5-C6-C7-C8 64° | 0.00 |
| 2 | C1-C2-C3-C4 115°; C2-C3-C4-C5 118°; C4-C5-C6-C7 -117°; C5-C6-C7-C8 -61° | 0.45 |
| 3 | C1-C2-C3-C4 -120°; C2-C3-C4-C5 -119°; C4-C5-C6-C7 -113°; C5-C6-C7-C8 63° | 0.55 |
| 4 | C1-C2-C3-C4 -116°; C2-C3-C4-C5 -117°; C4-C5-C6-C7 -116°; C5-C6-C7-C8 -178° | 0.62 |
| 5 | C1-C2-C3-C4 -116°; C2-C3-C4-C5 -117°; C4-C5-C6-C7 116°; C5-C6-C7-C8 179° | 0.64 |